# Computed conformers (gas phase, atoms numbered as in the SMILES, hydrogens last, from a machine-learned potential, ±0.4 kJ/mol)

## CC[C@@H]1CC[C@H]1N

conformer	shape	relative energy (kJ/mol)
1	C1-C2-C3-C4 -70°; C5-C6-N7-H19 44°	0.0
2	C1-C2-C3-C4 171°; C5-C6-N7-H19 59°	1.2
3	C1-C2-C3-C4 -68°; C5-C6-N7-H19 174°	4.2
4	C1-C2-C3-C4 53°; C5-C6-N7-H19 44°	4.4
5	C1-C2-C3-C4 174°; C5-C6-N7-H19 169°	8.6

## C=C(C)C[C@@H](C)c1nc(N(C)CNC(C)=O)ncc1S(C)(=O)=O

conformer	shape	relative energy (kJ/mol)
1	C1-C2-C4-C5 -119°; C2-C4-C5-C6 61°; C4-C5-C7-N8 -80°; N8-C9-N10-C11 172°; C9-N10-C12-N13 71°	0.0
2	C1-C2-C4-C5 -119°; C2-C4-C5-C6 63°; C4-C5-C7-N8 -51°; N8-C9-N10-C11 -177°; C9-N10-C12-N13 -71°	2.8
3	C1-C2-C4-C5 -119°; C2-C4-C5-C6 62°; C4-C5-C7-N8 -79°; N8-C9-N10-C11 172°; C9-N10-C12-N13 67°	12.7
4	C1-C2-C4-C5 116°; C2-C4-C5-C6 96°; C4-C5-C7-N8 -53°; N8-C9-N10-C11 -172°; C9-N10-C12-N13 -76°	23.0
5	C1-C2-C4-C5 -119°; C2-C4-C5-C6 64°; C4-C5-C7-N8 -52°; N8-C9-N10-C11 -175°; C9-N10-C12-N13 132°	23.1

## OB(O)c1ncc2cccc(CCc3ncon3)c2n1

conformer	shape	relative energy (kJ/mol)
1	H21-O1-B2-O3 -179°; O1-B2-O3-H22 179°; O1-B2-C4-N5 -177°; C10-C11-C12-C13 89°; C11-C12-C13-C14 68°	0.0
2	H21-O1-B2-O3 -179°; O1-B2-O3-H22 178°; O1-B2-C4-N5 -4°; C10-C11-C12-C13 -108°; C11-C12-C13-C14 -148°; hydrogen bond O3-H···N15 2.07 Å	1.1
3	H21-O1-B2-O3 180°; O1-B2-O3-H22 180°; O1-B2-C4-N5 179°; C10-C11-C12-C13 103°; C11-C12-C13-C14 -59°	6.7
4	H21-O1-B2-O3 179°; O1-B2-O3-H22 -177°; O1-B2-C4-N5 5°; C10-C11-C12-C13 91°; C11-C12-C13-C14 62°	7.7
5	H21-O1-B2-O3 -180°; O1-B2-O3-H22 0°; O1-B2-C4-N5 0°; C10-C11-C12-C13 -105°; C11-C12-C13-C14 58°; hydrogen bond O1-H···N5 2.22 Å	12.9

## C=C(/C=C/C#CC)c1ccncc1

conformer	shape	relative energy (kJ/mol)
1	C1-C2-C3-C4 -180°; C1-C2-C8-C9 -91°	0.0
2	C1-C2-C3-C4 -37°; C1-C2-C8-C9 148°	3.8

## C=C(/C=C\C#CC)c1ccncc1

conformer	shape	relative energy (kJ/mol)
1	C1-C2-C3-C4 180°; C1-C2-C8-C9 91°	0.0
2	C1-C2-C3-C4 35°; C1-C2-C8-C9 -146°	2.3
3	C1-C2-C3-C4 34°; C1-C2-C8-C9 34°	2.5

## O=C(/C=C\OC(F)(F)F)OCOC(F)(F)F

conformer	shape	relative energy (kJ/mol)
1	O1-C2-C3-C4 1°; C3-C4-O5-C6 178°; C4-O5-C6-F7 -61°; O1-C2-O10-C11 2°; C2-O10-C11-O12 83°	0.0
2	O1-C2-C3-C4 178°; C3-C4-O5-C6 -177°; C4-O5-C6-F7 -60°; O1-C2-O10-C11 -5°; C2-O10-C11-O12 -80°	1.6
3	O1-C2-C3-C4 1°; C3-C4-O5-C6 -179°; C4-O5-C6-F7 -180°; O1-C2-O10-C11 0°; C2-O10-C11-O12 179°	5.0